Geometry (computed, isolated molecules, Å, at the energy minimum)

16
C4H8N3P
H -1.8610 -1.0144 -1.3876
H -2.7140 1.6890 0.1955
N 3.6832 -0.9326 1.2782
H -2.3697 0.0911 0.8851
H -0.0603 -1.3066 0.6043
C 1.7156 -0.2120 0.4888
P -0.5501 0.9013 -0.5635
C 0.4086 -0.3842 0.2715
C -1.9381 1.0604 0.6316
H -2.1655 0.4658 -2.3172
H -0.6777 -0.4449 -2.5827
N 4.7930 -0.8095 1.4666
N 2.4822 -1.2018 1.1405
C -1.3962 -0.1310 -1.8276
H -1.5818 1.5404 1.5414
H 2.2318 0.6891 0.1751

Structure: CP(C)/C=C/N=[N+]=[N-]